# Heats of reaction (computed, gas phase, 298.15 K, ±2 kJ/mol)

reaction,heat of reaction (kJ/mol),Gibbs energy of reaction (kJ/mol)
COC(=O)CC(O)O + C (methane) → CCC(O)O + COC=O (methyl formate),46,35
COC(C)(O)O + ClCl (chlorine) → CC(O)(O)OCCl + Cl (hydrogen chloride),-132,-129
COC(O)(O)CC(C)=O + C (methane) → CCC(C)=O (2-butanone) + COC(O)O,42,27
COC(O)(O)CC=O + C#N (hydrogen cyanide) → COC(O)(O)CC(O)C#N,-57,-10
COCC(O)(O)CCO → COC=C(O)CCO + O (water),64,14
COCC(O)(O)SC + C (methane) → CCOC + CSC(O)O,34,23
COCCC(O)O + C (methane) → CC(O)O + CCOC,19,8
CP(C)C(C)(O)O + ClCl (chlorine) → CP(C)C(O)(O)CCl + Cl (hydrogen chloride),-116,-113
CP(C)C(O)(O)CO + C (methane) → CCO (ethanol) + CP(C)C(O)O,39,26
CP(C)CC(O)O → CP(C)C=CO + O (water),54,6
CSC(C)(O)O + OO (hydrogen peroxide) → CS(=O)C(C)(O)O + O (water),-232,-225
CSC(O)(O)CC1CC1 + [H][H] (hydrogen) → CSC(O)(O)CC(C)C,-150,-116